Enthalpies of homolysis, computed (isolated molecules, 298.15 K, ±0.02 eV):

CSC1CCCCCCN1:

bond	radicals formed	enthalpy of homolysis (eV)
C-H	CSC1C[CH]CCCCN1 + [H]	4.189
C-H	CSC1CCC[CH]CCN1 + [H]	4.178
C-H	CSC1[CH]CCCCCN1 + [H]	4.097
C-H	CSC1CC[CH]CCCN1 + [H]	4.092
C-H	CSC1CCCC[CH]CN1 + [H]	4.082
N-H	CSC1CCCCCC[N]1 + [H]	4.039
C-H	[CH2]SC1CCCCCCN1 + [H]	4.034
C-H	CSC1CCCCC[CH]N1 + [H]	3.909
C-H	CS[C]1CCCCCCN1 + [H]	3.755
C-S	[CH3] + [S]C1CCCCCCN1	3.135
C-S	C[S] + [CH]1CCCCCCN1	2.867

CSC1CCCCSC1:

bond	radicals formed	enthalpy of homolysis (eV)
C-H	CSC1C[CH]CCSC1 + [H]	4.219
C-H	CSC1CC[CH]CSC1 + [H]	4.198
C-H	CSC1[CH]CCCSC1 + [H]	4.136
C-H	[CH2]SC1CCCCSC1 + [H]	4.052
C-H	CSC1CCC[CH]SC1 + [H]	3.990
C-H	CSC1[CH]SCCCC1 + [H]	3.983
C-H	CS[C]1CCCCSC1 + [H]	3.917
C-S	[CH3] + [S]C1CCCCSC1	3.202
C-S	C[S] + [CH]1CCCCSC1	3.044

CSC1CCCOC2COCC21:

bond	radicals formed	enthalpy of homolysis (eV)
C-H	CSC1C[CH]COC2COCC21 + [H]	4.302
C-H	CSC1[CH]CCOC2COCC21 + [H]	4.298
C-H	CSC1CCCOC2COC[C]21 + [H]	4.185
C-H	CSC1CC[CH]OC2COCC21 + [H]	4.161
C-H	CSC1CCCO[C]2COCC21 + [H]	4.133
C-H	CSC1CCCOC2CO[CH]C21 + [H]	4.121
C-H	CSC1CCCOC2[CH]OCC21 + [H]	4.059
C-H	[CH2]SC1CCCOC2COCC21 + [H]	4.050
C-H	CS[C]1CCCOC2COCC12 + [H]	4.003
C-S	[CH3] + [S]C1CCCOC2COCC12	3.212
C-S	C[S] + [CH]1CCCOC2COCC12	3.142

CSC1CCCS1:

bond	radicals formed	enthalpy of homolysis (eV)
C-H	CSC1C[CH]CS1 + [H]	4.237
C-H	CSC1[CH]CCS1 + [H]	4.233
C-H	[CH2]SC1CCCS1 + [H]	4.063
C-H	CSC1CC[CH]S1 + [H]	3.970
C-H	CS[C]1CCCS1 + [H]	3.815
C-S	[CH3] + [S]C1CCCS1	3.063
C-S	C[S] + [CH]1CCCS1	2.817

CSC1CCCSC1:

bond	radicals formed	enthalpy of homolysis (eV)
C-H	CSC1[CH]CCSC1 + [H]	4.329
C-H	CSC1C[CH]CSC1 + [H]	4.254
C-H	CSC1CC[CH]SC1 + [H]	4.060
C-H	[CH2]SC1CCCSC1 + [H]	4.051
C-H	CSC1[CH]SCCC1 + [H]	4.050
C-H	CS[C]1CCCSC1 + [H]	3.989
C-S	[CH3] + [S]C1CCCSC1	3.210
C-S	C[S] + [CH]1CCCSC1	3.128

CSC1CCNCCO1:

bond	radicals formed	enthalpy of homolysis (eV)
C-H	CSC1CCNC[CH]O1 + [H]	4.262
C-H	CSC1[CH]CNCCO1 + [H]	4.218
N-H	CSC1CC[N]CCO1 + [H]	4.125
C-H	[CH2]SC1CCNCCO1 + [H]	4.101
C-H	CS[C]1CCNCCO1 + [H]	3.990
C-H	CSC1CCN[CH]CO1 + [H]	3.948
C-H	CSC1C[CH]NCCO1 + [H]	3.940
C-S	[CH3] + [S]C1CCNCCO1	3.240
C-S	C[S] + [CH]1CCNCCO1	3.051

CSC1CCON1C#N:

bond	radicals formed	enthalpy of homolysis (eV)
C-H	CSC1[CH]CON1C#N + [H]	4.305
C-H	CSC1C[CH]ON1C#N + [H]	4.188
C-H	[CH2]SC1CCON1C#N + [H]	4.141
C-H	CS[C]1CCON1C#N + [H]	4.025
C-N	CSC1CCO[N]1 + [C]#N	3.803
C-S	[CH3] + N#CN1OCCC1[S]	3.323
C-S	C[S] + N#CN1[CH]CCO1	3.088